Bonds broken and formed, computed (gas phase, 298.15 K, bond dissociation enthalpies in kJ/mol, machine-learned potential, ±2 kJ/mol)

O=C(NCO)OCF + S → O=C(NCO)OCS + F; broken C-F in O=C(NCO)OCF 483.4, S-H in S 380.5; formed C-S in O=C(NCO)OCS 312.9, F-H in F 570.3; ΔH 863.9 - 883.2 = -19.3 kJ/mol

N=C(CC(F)(F)F)OCN + Br → N=C(CC(F)(F)F)OCBr + N; broken C-N in N=C(CC(F)(F)F)OCN 387.2, Br-H in Br 364.7; formed C-Br in N=C(CC(F)(F)F)OCBr 279.1, N-H in N 448.6; ΔH 751.9 - 727.7 = 24.2 kJ/mol